**Calculated geometry and vibrations (isolated molecules, Å, at the energy minimum)**

**Fc1ccc([C@@H]2CC[C@@H](C3CC3)C2)cc1, C14H17F**

32
Fc1ccc([C@@H]2CC[C@@H](C3CC3)C2)cc1
F -5.2696 2.0515 1.2837
C -3.9793 1.8556 0.9577
C -3.5558 0.5743 0.6502
C -2.2226 0.3805 0.3139
C -1.3173 1.4448 0.2828
C 0.1188 1.2234 -0.1115
C 0.2799 0.8257 -1.5982
C 1.5002 -0.0866 -1.6207
C 1.3072 -0.9344 -0.3638
C 2.5102 -1.7277 0.0551
C 2.3314 -2.9507 0.9079
C 2.7423 -3.0890 -0.5342
C 0.8397 0.0942 0.6771
C -1.7869 2.7163 0.6033
C -3.1200 2.9353 0.9428
H -4.2604 -0.2436 0.6776
H -1.8831 -0.6192 0.0724
H 0.6523 2.1605 0.0546
H -0.5993 0.2615 -1.9177
H 0.3620 1.6958 -2.2481
H 1.5810 -0.6834 -2.5286
H 2.4182 0.5005 -1.5216
H 0.4873 -1.6376 -0.5575
H 3.3952 -1.1338 0.2524
H 3.0693 -3.1623 1.6662
H 1.3197 -3.2265 1.1686
H 2.0034 -3.4570 -1.2314
H 3.7559 -3.3937 -0.7439
H 0.1991 -0.3499 1.4379
H 1.7112 0.5027 1.1924
H -1.1014 3.5536 0.5891
H -3.4886 3.9193 1.1917

Harmonic vibrations (cm^-1): 18, 32, 73, 92, 145, 150, 209, 234, 254, 306, 393, 406, 418, 424, 456, 511, 543, 559, 606, 650, 726, 746, 781, 826, 829, 833, 845, 849, 878, 909, 928, 930, 949, 954, 975, 980, 997, 1023, 1034, 1048, 1072, 1095, 1108, 1128, 1135, 1137, 1158, 1177, 1202, 1223, 1230, 1238, 1261, 1264, 1286, 1302, 1304, 1315, 1321, 1338, 1341, 1357, 1380, 1443, 1451, 1473, 1491, 1497, 1509, 1520, 1551, 1643, 1659, 2990, 3025, 3038, 3042, 3054, 3096, 3099, 3104, 3139, 3140, 3146, 3170, 3177, 3212, 3214, 3226, 3239
Zero-point energy: 7.516 eV
Entropy at 298.15 K (vibrations below 60 cm^-1 counted as 60): 478.6 J/(mol K)
Rotational constants (GHz): 1.562, 0.251, 0.234

**N#C[C@@H]1CC[C@@H](Br)C1, C6H8BrN**

16
N#C[C@@H]1CC[C@@H](Br)C1
N 3.0393 -0.7308 -1.4006
C 2.1551 -0.5411 -0.6793
C 1.0205 -0.2970 0.2067
C -0.1875 -1.2376 -0.0808
C -1.3827 -0.3045 -0.3212
C -1.0045 0.9920 0.3740
Br -1.2580 0.8150 2.3109
C 0.4729 1.1384 0.0615
H 1.3627 -0.4478 1.2293
H 0.0017 -1.8821 -0.9350
H -0.3616 -1.8725 0.7843
H -2.3259 -0.7168 0.0259
H -1.4805 -0.0832 -1.3865
H -1.6059 1.8492 0.0935
H 0.9900 1.8542 0.6940
H 0.5644 1.4646 -0.9767

Harmonic vibrations (cm^-1): 42, 117, 154, 226, 289, 322, 505, 528, 558, 607, 702, 804, 849, 923, 951, 971, 995, 1058, 1077, 1087, 1162, 1194, 1227, 1254, 1293, 1310, 1318, 1343, 1349, 1377, 1482, 1494, 1510, 2291, 3044, 3053, 3086, 3091, 3129, 3138, 3142, 3148
Zero-point energy: 3.546 eV
Entropy at 298.15 K (vibrations below 60 cm^-1 counted as 60): 375.7 J/(mol K)
Rotational constants (GHz): 3.505, 0.718, 0.678

**N#C[C@@H]1CC[C@H](C(N)=O)C1, C7H10N2O**

20
N#C[C@@H]1CC[C@H](C(N)=O)C1
N -0.4061 -2.3480 -1.6673
C -0.8187 -1.7731 -0.7513
C -1.2490 -0.9707 0.3969
C -1.8257 0.3671 -0.0868
C -0.5771 1.1467 -0.4915
C 0.4739 0.7901 0.5850
C 1.8934 0.7303 0.0464
N 2.1494 -0.2353 -0.8745
O 2.7515 1.5062 0.4253
C -0.0201 -0.5370 1.2231
H -1.9557 -1.5577 0.9802
H -2.5488 0.2544 -0.8915
H -2.3210 0.8459 0.7590
H -0.2419 0.8104 -1.4737
H -0.7461 2.2187 -0.5538
H 0.5025 1.5672 1.3441
H 1.4540 -0.8719 -1.2206
H 3.0794 -0.2848 -1.2477
H -0.3441 -0.3539 2.2456
H 0.7501 -1.3045 1.2533

Harmonic vibrations (cm^-1): 27, 92, 133, 173, 228, 282, 296, 315, 397, 455, 551, 558, 579, 627, 738, 758, 774, 830, 872, 928, 962, 969, 999, 1038, 1058, 1100, 1106, 1174, 1190, 1223, 1259, 1310, 1326, 1330, 1343, 1360, 1375, 1391, 1493, 1502, 1514, 1643, 1758, 2282, 3058, 3063, 3076, 3102, 3107, 3123, 3128, 3133, 3588, 3725
Zero-point energy: 4.552 eV
Entropy at 298.15 K (vibrations below 60 cm^-1 counted as 60): 400.0 J/(mol K)
Rotational constants (GHz): 2.137, 1.099, 0.887